# Conformers of CO[C@]1(C(=O)O)C[C@@H](O)C[C@@H](C#CF)c2cnncc21 (computed, isolated molecules, atoms numbered as in the SMILES, hydrogens last, ±0.4 kJ/mol)

conformer,shape,energy above the lowest (kJ/mol)
1,C1-O2-C3-C4 -74°; O2-C3-C4-O5 10°; C3-C4-O6-H24 178°; C7-C8-O9-H28 -64°,0.0
2,C1-O2-C3-C4 179°; O2-C3-C4-O5 176°; C3-C4-O6-H24 0°; C7-C8-O9-H28 75°; hydrogen bond O6-H···O2 1.81 Å; hydrogen bond O9-H···O5 1.99 Å,1.8
3,C1-O2-C3-C4 -76°; O2-C3-C4-O5 -176°; C3-C4-O6-H24 -176°; C7-C8-O9-H28 -63°,3.6
4,C1-O2-C3-C4 58°; O2-C3-C4-O5 -142°; C3-C4-O6-H24 178°; C7-C8-O9-H28 63°,4.8
5,C1-O2-C3-C4 64°; O2-C3-C4-O5 -147°; C3-C4-O6-H24 -4°; C7-C8-O9-H28 -179°; hydrogen bond O6-H···O2 2.09 Å,6.2